Effects of one substituent (computed, gas phase, 298.15 K, ±0.5 kcal/mol)

**Bond dissociation enthalpy**

{"substituent": "phenyl", "molecule": "O=C(NCc1ccccc1)c1ccccc1", "product": "O=C(NCc1ccccc1)c1[c]cccc1 + [H]", "bond_dissociation_enthalpy_kcal_per_mol": 110.7}
{"substituent": "vinyl", "molecule": "C=CCNC(=O)c1ccccc1", "product": "C=CCNC(=O)c1[c]cccc1 + [H]", "bond_dissociation_enthalpy_kcal_per_mol": 110.7}
{"substituent": "carbamoyl", "molecule": "NC(=O)CNC(=O)c1ccccc1", "product": "NC(=O)CNC(=O)c1[c]cccc1 + [H]", "bond_dissociation_enthalpy_kcal_per_mol": 110.8}
{"substituent": "acetoxy", "molecule": "CC(=O)OCNC(=O)c1ccccc1", "product": "CC(=O)OCNC(=O)c1[c]cccc1 + [H]", "bond_dissociation_enthalpy_kcal_per_mol": 111.0}
{"substituent": "hydroxy", "molecule": "O=C(NCO)c1ccccc1", "product": "O=C(NCO)c1[c]cccc1 + [H]", "bond_dissociation_enthalpy_kcal_per_mol": 111.2}

{"substituent": "4-fluorophenyl", "molecule": "NC(CC=O)c1ccc(F)cc1", "product": "N[C](CC=O)c1ccc(F)cc1 + [H]", "bond_dissociation_enthalpy_kcal_per_mol": 83.1}
{"substituent": "methylsulfonyl", "molecule": "CS(=O)(=O)C(N)CC=O", "product": "CS(=O)(=O)[C](N)CC=O + [H]", "bond_dissociation_enthalpy_kcal_per_mol": 89.5}
{"substituent": "allyl", "molecule": "C=CCC(N)CC=O", "product": "C=CC[C](N)CC=O + [H]", "bond_dissociation_enthalpy_kcal_per_mol": 90.4}
{"substituent": "carboxymethyl", "molecule": "NC(CC=O)CC(=O)O", "product": "N[C](CC=O)CC(=O)O + [H]", "bond_dissociation_enthalpy_kcal_per_mol": 92.3}
{"substituent": "hydroxy", "molecule": "NC(O)CC=O", "product": "N[C](O)CC=O + [H]", "bond_dissociation_enthalpy_kcal_per_mol": 94.1}

**Proton affinity**

{"substituent": "chloro", "molecule": "C#CCC(=O)Nc1cccc(Cl)c1", "product": "C#CCC(=[OH+])Nc1cccc(Cl)c1", "proton_affinity_kcal_per_mol": 208.7}
{"substituent": "methoxycarbonyl", "molecule": "C#CCC(=O)Nc1cccc(C(=O)OC)c1", "product": "C#CCC(=[OH+])Nc1cccc(C(=O)OC)c1", "proton_affinity_kcal_per_mol": 209.5}
{"substituent": "ethyl", "molecule": "C#CCC(=O)Nc1cccc(CC)c1", "product": "C#CCC(=[OH+])Nc1cccc(CC)c1", "proton_affinity_kcal_per_mol": 211.9}
{"substituent": "vinyl", "molecule": "C#CCC(=O)Nc1cccc(C=C)c1", "product": "C#CCC(=[OH+])Nc1cccc(C=C)c1", "proton_affinity_kcal_per_mol": 212.3}
{"substituent": "methylthio", "molecule": "C#CCC(=O)Nc1cccc(SC)c1", "product": "C#CCC(=[OH+])Nc1cccc(SC)c1", "proton_affinity_kcal_per_mol": 212.5}